**Conformers of C1CC[C@@H]2N[C@H]3CCNC[C@@H]3[C@@H]2NC1 (calculated, gas phase, atoms numbered as in the SMILES, hydrogens last, ±0.4 kJ/mol)**

| conformer | shape | relative energy (kJ/mol) |
| --- | --- | --- |
| 1 | N5 on C6 equatorial; C12 on C11 equatorial | 0.00 |
| 2 | differs in other angles | 23.12 |
| 3 | differs in other angles | 24.71 |
| 4 | differs in other angles | 31.66 |